Enthalpies of homolysis, calculated (isolated molecules, 298.15 K, machine-learned potential, ±0.02 eV)

NC1(F)CCCCCC1

bond	radicals formed	enthalpy of homolysis (eV)
C-N	[NH2] + F[C]1CCCCCC1	4.067
C-H	NC1(F)CC[CH]CCC1 + [H]	4.191
C-H	NC1(F)C[CH]CCCC1 + [H]	4.210
C-H	NC1(F)[CH]CCCCC1 + [H]	4.258
N-H	[NH]C1(F)CCCCCC1 + [H]	4.516
C-F	N[C]1CCCCCC1 + [F]	5.046

CN=NCCF

bond	radicals formed	enthalpy of homolysis (eV)
C-N	CN=[N] + [CH2]CF	2.351
C-N	[CH3] + [N]=NCCF	2.353
C-C	[CH2]N=NC + [CH2]F	3.452
C-H	CN=N[CH]CF + [H]	3.798
C-H	[CH2]N=NCCF + [H]	3.861
C-H	CN=NC[CH]F + [H]	4.336
C-F	[CH2]CN=NC + [F]	4.887

Fc1cccnc1F

bond	radicals formed	enthalpy of homolysis (eV)
C-H	Fc1cc[c]nc1F + [H]	4.768
C-H	Fc1c[c]cnc1F + [H]	4.972
C-H	Fc1[c]ccnc1F + [H]	5.005
C-F	Fc1[c]nccc1 + [F]	5.361
C-F	[F] + Fc1[c]cccn1	5.365

N#CCC#CCC=O

bond	radicals formed	enthalpy of homolysis (eV)
C-C	[CH2]C#CCC#N + [CH]=O	3.080
C-H	N#CCC#C[CH]C=O + [H]	3.618
C-H	N#C[CH]C#CCC=O + [H]	3.627
C-H	N#CCC#CC[C]=O + [H]	3.900
C-C	[C]#N + [CH2]C#CCC=O	4.563
C-C	[CH2]C#N + [C]#CCC=O	4.949
C-C	[C]#CCC#N + [CH2]C=O	5.088

O=[N+]([O-])C=CC1CO1

bond	radicals formed	enthalpy of homolysis (eV)
C-N	O=[N+][O-] + [CH]=CC1CO1	3.116
C-H	O=[N+]([O-])C=C[C]1CO1 + [H]	3.878
C-H	O=[N+]([O-])C=CC1[CH]O1 + [H]	4.535
C-C	[CH]=C[N+](=O)[O-] + [CH]1CO1	4.778
C-H	O=[N+]([O-])C=[C]C1CO1 + [H]	4.852
C-H	O=[N+]([O-])[C]=CC1CO1 + [H]	5.091

CC(N)C(F)F

bond	radicals formed	enthalpy of homolysis (eV)
C-C	[CH3] + N[CH]C(F)F	3.650
C-N	C[CH]C(F)F + [NH2]	3.817
C-C	C[CH]N + F[CH]F	3.878
C-H	C[C](N)C(F)F + [H]	3.968
C-H	CC(N)[C](F)F + [H]	4.404
N-H	CC([NH])C(F)F + [H]	4.445
C-H	[CH2]C(N)C(F)F + [H]	4.445
C-F	CC(N)[CH]F + [F]	5.295

C=Cc1nc(CO)co1

bond	radicals formed	enthalpy of homolysis (eV)
C-O	[CH2]c1coc(C=C)n1 + [OH]	3.583
C-H	C=Cc1nc([CH]O)co1 + [H]	3.601
O-H	C=Cc1nc(C[O])co1 + [H]	4.588
C-C	C=Cc1n[c]co1 + [CH2]O	4.655
C-H	C=[C]c1nc(CO)co1 + [H]	4.681
C-H	[CH]=Cc1nc(CO)co1 + [H]	4.899
C-H	C=Cc1nc(CO)[c]o1 + [H]	5.272
C-C	[CH]=C + OCc1co[c]n1	5.447

NCC1CCCC1Cl

bond	radicals formed	enthalpy of homolysis (eV)
C-C	[CH2]N + ClC1[CH]CCC1	3.419
C-Cl	NCC1[CH]CCC1 + [Cl]	3.660
C-N	[NH2] + [CH2]C1CCCC1Cl	3.756
C-H	N[CH]C1CCCC1Cl + [H]	4.037
C-H	NC[C]1CCCC1Cl + [H]	4.072
C-H	NCC1CC[CH]C1Cl + [H]	4.149
C-H	NCC1CCC[C]1Cl + [H]	4.151
C-H	NCC1C[CH]CC1Cl + [H]	4.203
C-H	NCC1[CH]CCC1Cl + [H]	4.213
N-H	[NH]CC1CCCC1Cl + [H]	4.328